Calculated reaction enthalpies from bond strengths (gas phase, 298.15 K, bond dissociation enthalpies in kcal/mol, ±0.6 kcal/mol)

N#CCc1ccnc(CC(=O)O)n1 + [H][H] (hydrogen) -> Cc1nccc(CC#N)n1 + O=CO (formic acid)
Broken: C-C in N#CCc1ccnc(CC(=O)O)n1 82.1, H-H in [H][H] (hydrogen) 104.1
Formed: C-H in Cc1nccc(CC#N)n1 92.6, C-H in O=CO (formic acid) 98.4
ΔH = 186.2 - 191.0 = -4.8 kcal/mol